Computed bond lengths and angles of C=C[C@@H](C#CC)O/C=C/S(C)(=O)=O (gas phase, atoms numbered as in the SMILES, hydrogens last)

bond	length (Å)
C1=C2	1.329
C2-C3	1.501
C3-C4	1.462
C4#C5	1.206
C5-C6	1.459
C3-O7	1.441
O7-C8	1.338
C8=C9	1.339
C9-S10	1.739
S10-C11	1.768
S10=O12	1.433
S10=O13	1.435

angle	value (degrees)
C1-C2-C3	124.8
C2-C3-C4	114.2
C2-C3-O7	105.7
C4-C3-O7	111.4
C3-C4-C5	179.7
C4-C5-C6	179.6
C3-O7-C8	117.2
O7-C8-C9	127.7
C8-C9-S10	118.2
C9-S10-C11	103.7
C9-S10-O12	107.9
C9-S10-O13	108.8
C11-S10-O12	107.2
C11-S10-O13	107.6